## Electron affinities of radicals (computed, gas phase, 298.15 K, ±1.9 kJ/mol)

radical: anion | electron affinity (kJ/mol)
ClCC1CCCC[N]1: ClCC1CCCC[N-]1 | 116
C=NOC(=O)[CH]N(C)C: C=NOC(=O)[CH-]N(C)C | 126
CC[CH]C(=O)NCCl: CC[CH-]C(=O)NCCl | 178
C=Cc1ncccc1[NH]: C=Cc1ncccc1[NH-] | 189
CCCC(=O)[N]CCl: CCCC(=O)[N-]CCl | 316